## Bond strengths of C=Cc1cccc(C(=O)CNC(C)=O)c1, calculated (isolated molecules, 298.15 K, machine-learned potential, ±3 kJ/mol)

bond	radicals formed	bond dissociation enthalpy (kJ/mol)
C-C	C=Cc1cccc([C]=O)c1 + [CH2]NC(C)=O	332.9
C-H	C=Cc1cccc(C(=O)[CH]NC(C)=O)c1 + [H]	338.1
C-C	C=Cc1cccc(C(=O)CN[C]=O)c1 + [CH3]	373.1
C-N	[CH2]C(=O)c1cccc(C=C)c1 + CC([NH])=O	384.2
C-N	C=Cc1cccc(C(=O)C[NH])c1 + C[C]=O	409.1
C-H	[CH2]C(=O)NCC(=O)c1cccc(C=C)c1 + [H]	411.9
C-C	C=Cc1c[c]ccc1 + CC(=O)NC[C]=O	422.6
C-H	C=[C]c1cccc(C(=O)CNC(C)=O)c1 + [H]	433.2
C-H	[CH]=Cc1cccc(C(=O)CNC(C)=O)c1 + [H]	464.0
N-H	C=Cc1cccc(C(=O)C[N]C(C)=O)c1 + [H]	465.3
C-H	C=Cc1[c]c(C(=O)CNC(C)=O)ccc1 + [H]	466.7
C-H	C=Cc1[c]ccc(C(=O)CNC(C)=O)c1 + [H]	470.0
C-H	C=Cc1cc[c]c(C(=O)CNC(C)=O)c1 + [H]	471.1
C-H	C=Cc1c[c]cc(C(=O)CNC(C)=O)c1 + [H]	473.2
C-C	[CH]=C + CC(=O)NCC(=O)c1c[c]ccc1	485.8